Conformers (calculated, isolated molecules, atoms numbered as in the SMILES, hydrogens last, ±0.004 eV)

S[C@H]1C=C[C@@H](c2ccc(Cl)cc2)C=C1

conformer: shape | energy above the lowest (eV)
- 1: H15-S1-C2-C3 -63°; C4-C5-C6-C7 62° | 0.000
- 2: H15-S1-C2-C3 172°; C4-C5-C6-C7 64° | 0.031

S[C@H]1C=C[C@H](c2ccc(Cl)cc2)C=C1

- 1: H15-S1-C2-C3 -62°; C4-C5-C6-C7 118° | 0.000
- 2: H15-S1-C2-C3 72°; C4-C5-C6-C7 117° | 0.066

S[C@H]1C=C[C@@H](c2ccccc2)C=C1

- 1: H14-S1-C2-C3 -64°; C4-C5-C6-C7 63° | 0.000
- 2: H14-S1-C2-C3 68°; C4-C5-C6-C7 62° | 0.039

S[C@H]1C=C[C@@H](c2cccs2)C=C1

- 1: H13-S1-C2-C3 -64°; C4-C5-C6-C7 -117° | 0.000
- 2: H13-S1-C2-C3 -62°; C4-C5-C6-C7 62° | 0.042
- 3: H13-S1-C2-C3 72°; C4-C5-C6-C7 -117° | 0.080
- 4: H13-S1-C2-C3 67°; C4-C5-C6-C7 63° | 0.084